Bonds broken and formed (computed, gas phase, 298.15 K, bond dissociation enthalpies in kJ/mol, ±1.9 kJ/mol)

Oc1cnncn1 + C (methane) → Cc1nncnc1O + [H][H] (hydrogen)
Broken: C-H in Oc1cnncn1 457.0, C-H in C (methane) 438.0
Formed: C-C in Cc1nncnc1O 432.3, H-H in [H][H] (hydrogen) 435.4
ΔH = 895.0 - 867.7 = 27.3 kJ/mol